Calculated bond dissociation enthalpies (gas phase, 298.15 K, some bonds left out, machine-learned potential, ±0.6 kcal/mol):

C[Si](C)(C)N1CCCC1C(Cl)c1ncc(S)o1

bond,radicals formed,bond dissociation enthalpy (kcal/mol)
C-H,C[Si](C)(C)N1CCCC1C(Cl)c1n[c]c(S)o1 + [H] (hydrogen atom),119.6
C-C,C[Si](C)(C)N1CCCC1[CH]Cl + Sc1cn[c]o1,108.1
C-H,[CH2][Si](C)(C)N1CCCC1C(Cl)c1ncc(S)o1 + [H] (hydrogen atom),101.1
N-Si,C[Si](C)C + Sc1cnc(C(Cl)C2CCC[N]2)o1,99.6
C-H,C[Si](C)(C)N1CC[CH]C1C(Cl)c1ncc(S)o1 + [H] (hydrogen atom),98.0
C-H,C[Si](C)(C)N1C[CH]CC1C(Cl)c1ncc(S)o1 + [H] (hydrogen atom),97.4
C-S,C[Si](C)(C)N1CCCC1C(Cl)c1nc[c]o1 + [SH] (sulfanyl radical),96.6
C-Si,[CH3] (methyl radical) + C[Si](C)N1CCCC1C(Cl)c1ncc(S)o1,91.3
C-H,C[Si](C)(C)N1[CH]CCC1C(Cl)c1ncc(S)o1 + [H] (hydrogen atom),89.6
C-H,C[Si](C)(C)N1CCCC1[C](Cl)c1ncc(S)o1 + [H] (hydrogen atom),84.7
S-H,C[Si](C)(C)N1CCCC1C(Cl)c1ncc([S])o1 + [H] (hydrogen atom),73.8
C-Cl,C[Si](C)(C)N1CCCC1[CH]c1ncc(S)o1 + [Cl] (chlorine atom),70.6
C-C,C[Si](C)(C)N1[CH]CCC1 + Sc1cnc([CH]Cl)o1,70.2

NC(=O)C1NCCS1

bond,radicals formed,bond dissociation enthalpy (kcal/mol)
N-H,[NH]C(=O)C1NCCS1 + [H] (hydrogen atom),112.7
C-N,[NH2] (amino radical) + O=[C]C1NCCS1,100.2
N-H,NC(=O)C1[N]CCS1 + [H] (hydrogen atom),94.9
C-H,NC(=O)C1N[CH]CS1 + [H] (hydrogen atom),93.6
C-H,NC(=O)C1NC[CH]S1 + [H] (hydrogen atom),92.7
C-H,NC(=O)[C]1NCCS1 + [H] (hydrogen atom),81.0
C-C,N[C]=O + [CH]1NCCS1,79.3